Torsional energies, computed (gas phase, the rest relaxed at each angle, atoms numbered as in the SMILES, hydrogens last, from a machine-learned potential, ±0.1 kcal/mol)

**Cc1ccc(C=C=CBr)cc1**

{"c4_c5_c6_c7_angle_degrees": 0, "relative_energy_kcal_per_mol": 0.0}
{"c4_c5_c6_c7_angle_degrees": 15, "relative_energy_kcal_per_mol": 0.1}
{"c4_c5_c6_c7_angle_degrees": 30, "relative_energy_kcal_per_mol": 0.8}
{"c4_c5_c6_c7_angle_degrees": 45, "relative_energy_kcal_per_mol": 1.9}
{"c4_c5_c6_c7_angle_degrees": 60, "relative_energy_kcal_per_mol": 3.2}
{"c4_c5_c6_c7_angle_degrees": 75, "relative_energy_kcal_per_mol": 4.4}
{"c4_c5_c6_c7_angle_degrees": 90, "relative_energy_kcal_per_mol": 5.0}
{"c4_c5_c6_c7_angle_degrees": 105, "relative_energy_kcal_per_mol": 4.4}
{"c4_c5_c6_c7_angle_degrees": 120, "relative_energy_kcal_per_mol": 3.2}
{"c4_c5_c6_c7_angle_degrees": 135, "relative_energy_kcal_per_mol": 1.8}
{"c4_c5_c6_c7_angle_degrees": 150, "relative_energy_kcal_per_mol": 0.8}
{"c4_c5_c6_c7_angle_degrees": 165, "relative_energy_kcal_per_mol": 0.2}
{"c4_c5_c6_c7_angle_degrees": 180, "relative_energy_kcal_per_mol": 0.0}
{"c4_c5_c6_c7_angle_degrees": 195, "relative_energy_kcal_per_mol": 0.2}
{"c4_c5_c6_c7_angle_degrees": 210, "relative_energy_kcal_per_mol": 0.8}
{"c4_c5_c6_c7_angle_degrees": 225, "relative_energy_kcal_per_mol": 1.8}
{"c4_c5_c6_c7_angle_degrees": 240, "relative_energy_kcal_per_mol": 3.2}
{"c4_c5_c6_c7_angle_degrees": 255, "relative_energy_kcal_per_mol": 4.4}
{"c4_c5_c6_c7_angle_degrees": 270, "relative_energy_kcal_per_mol": 5.0}
{"c4_c5_c6_c7_angle_degrees": 285, "relative_energy_kcal_per_mol": 4.4}
{"c4_c5_c6_c7_angle_degrees": 300, "relative_energy_kcal_per_mol": 3.2}
{"c4_c5_c6_c7_angle_degrees": 315, "relative_energy_kcal_per_mol": 1.9}
{"c4_c5_c6_c7_angle_degrees": 330, "relative_energy_kcal_per_mol": 0.8}
{"c4_c5_c6_c7_angle_degrees": 345, "relative_energy_kcal_per_mol": 0.1}

**O=[N+]([O-])[C@@H]1CCC=C1C1CCC1**

{"c7_c8_c9_c10_angle_degrees": 0, "relative_energy_kcal_per_mol": 0.1}
{"c7_c8_c9_c10_angle_degrees": 15, "relative_energy_kcal_per_mol": 0.3}
{"c7_c8_c9_c10_angle_degrees": 30, "relative_energy_kcal_per_mol": 0.9}
{"c7_c8_c9_c10_angle_degrees": 45, "relative_energy_kcal_per_mol": 1.5}
{"c7_c8_c9_c10_angle_degrees": 60, "relative_energy_kcal_per_mol": 1.8}
{"c7_c8_c9_c10_angle_degrees": 75, "relative_energy_kcal_per_mol": 1.4}
{"c7_c8_c9_c10_angle_degrees": 90, "relative_energy_kcal_per_mol": 0.8}
{"c7_c8_c9_c10_angle_degrees": 105, "relative_energy_kcal_per_mol": 0.2}
{"c7_c8_c9_c10_angle_degrees": 120, "relative_energy_kcal_per_mol": 0.0}
{"c7_c8_c9_c10_angle_degrees": 135, "relative_energy_kcal_per_mol": 0.4}
{"c7_c8_c9_c10_angle_degrees": 150, "relative_energy_kcal_per_mol": 1.4}
{"c7_c8_c9_c10_angle_degrees": 165, "relative_energy_kcal_per_mol": 2.6}
{"c7_c8_c9_c10_angle_degrees": 180, "relative_energy_kcal_per_mol": 2.9}
{"c7_c8_c9_c10_angle_degrees": 195, "relative_energy_kcal_per_mol": 2.1}
{"c7_c8_c9_c10_angle_degrees": 210, "relative_energy_kcal_per_mol": 1.3}
{"c7_c8_c9_c10_angle_degrees": 225, "relative_energy_kcal_per_mol": 0.9}
{"c7_c8_c9_c10_angle_degrees": 240, "relative_energy_kcal_per_mol": 0.8}
{"c7_c8_c9_c10_angle_degrees": 255, "relative_energy_kcal_per_mol": 0.8}
{"c7_c8_c9_c10_angle_degrees": 270, "relative_energy_kcal_per_mol": 1.2}
{"c7_c8_c9_c10_angle_degrees": 285, "relative_energy_kcal_per_mol": 2.3}
{"c7_c8_c9_c10_angle_degrees": 300, "relative_energy_kcal_per_mol": 2.9}
{"c7_c8_c9_c10_angle_degrees": 315, "relative_energy_kcal_per_mol": 2.4}
{"c7_c8_c9_c10_angle_degrees": 330, "relative_energy_kcal_per_mol": 1.2}
{"c7_c8_c9_c10_angle_degrees": 345, "relative_energy_kcal_per_mol": 0.3}

**COCC1CC1**

{"c1_o2_c3_c4_angle_degrees": 0, "relative_energy_kcal_per_mol": 5.0}
{"c1_o2_c3_c4_angle_degrees": 15, "relative_energy_kcal_per_mol": 4.3}
{"c1_o2_c3_c4_angle_degrees": 30, "relative_energy_kcal_per_mol": 3.0}
{"c1_o2_c3_c4_angle_degrees": 45, "relative_energy_kcal_per_mol": 1.5}
{"c1_o2_c3_c4_angle_degrees": 60, "relative_energy_kcal_per_mol": 0.5}
{"c1_o2_c3_c4_angle_degrees": 75, "relative_energy_kcal_per_mol": 0.5}
{"c1_o2_c3_c4_angle_degrees": 90, "relative_energy_kcal_per_mol": 1.2}
{"c1_o2_c3_c4_angle_degrees": 105, "relative_energy_kcal_per_mol": 2.1}
{"c1_o2_c3_c4_angle_degrees": 120, "relative_energy_kcal_per_mol": 2.4}
{"c1_o2_c3_c4_angle_degrees": 135, "relative_energy_kcal_per_mol": 2.0}
{"c1_o2_c3_c4_angle_degrees": 150, "relative_energy_kcal_per_mol": 1.1}
{"c1_o2_c3_c4_angle_degrees": 165, "relative_energy_kcal_per_mol": 0.3}
{"c1_o2_c3_c4_angle_degrees": 180, "relative_energy_kcal_per_mol": 0.0}
{"c1_o2_c3_c4_angle_degrees": 195, "relative_energy_kcal_per_mol": 0.3}
{"c1_o2_c3_c4_angle_degrees": 210, "relative_energy_kcal_per_mol": 1.1}
{"c1_o2_c3_c4_angle_degrees": 225, "relative_energy_kcal_per_mol": 2.0}
{"c1_o2_c3_c4_angle_degrees": 240, "relative_energy_kcal_per_mol": 2.4}
{"c1_o2_c3_c4_angle_degrees": 255, "relative_energy_kcal_per_mol": 2.1}
{"c1_o2_c3_c4_angle_degrees": 270, "relative_energy_kcal_per_mol": 1.2}
{"c1_o2_c3_c4_angle_degrees": 285, "relative_energy_kcal_per_mol": 0.5}
{"c1_o2_c3_c4_angle_degrees": 300, "relative_energy_kcal_per_mol": 0.5}
{"c1_o2_c3_c4_angle_degrees": 315, "relative_energy_kcal_per_mol": 1.5}
{"c1_o2_c3_c4_angle_degrees": 330, "relative_energy_kcal_per_mol": 3.0}
{"c1_o2_c3_c4_angle_degrees": 345, "relative_energy_kcal_per_mol": 4.3}

**COc1ccncn1**

{"c1_o2_c3_c4_angle_degrees": 0, "relative_energy_kcal_per_mol": 4.0}
{"c1_o2_c3_c4_angle_degrees": 15, "relative_energy_kcal_per_mol": 4.4}
{"c1_o2_c3_c4_angle_degrees": 30, "relative_energy_kcal_per_mol": 5.5}
{"c1_o2_c3_c4_angle_degrees": 45, "relative_energy_kcal_per_mol": 7.0}
{"c1_o2_c3_c4_angle_degrees": 60, "relative_energy_kcal_per_mol": 8.2}
{"c1_o2_c3_c4_angle_degrees": 75, "relative_energy_kcal_per_mol": 8.7}
{"c1_o2_c3_c4_angle_degrees": 90, "relative_energy_kcal_per_mol": 8.5}
{"c1_o2_c3_c4_angle_degrees": 105, "relative_energy_kcal_per_mol": 7.5}
{"c1_o2_c3_c4_angle_degrees": 120, "relative_energy_kcal_per_mol": 5.9}
{"c1_o2_c3_c4_angle_degrees": 135, "relative_energy_kcal_per_mol": 4.0}
{"c1_o2_c3_c4_angle_degrees": 150, "relative_energy_kcal_per_mol": 2.0}
{"c1_o2_c3_c4_angle_degrees": 165, "relative_energy_kcal_per_mol": 0.5}
{"c1_o2_c3_c4_angle_degrees": 180, "relative_energy_kcal_per_mol": 0.0}
{"c1_o2_c3_c4_angle_degrees": 195, "relative_energy_kcal_per_mol": 0.5}
{"c1_o2_c3_c4_angle_degrees": 210, "relative_energy_kcal_per_mol": 2.0}
{"c1_o2_c3_c4_angle_degrees": 225, "relative_energy_kcal_per_mol": 4.0}
{"c1_o2_c3_c4_angle_degrees": 240, "relative_energy_kcal_per_mol": 5.9}
{"c1_o2_c3_c4_angle_degrees": 255, "relative_energy_kcal_per_mol": 7.5}
{"c1_o2_c3_c4_angle_degrees": 270, "relative_energy_kcal_per_mol": 8.5}
{"c1_o2_c3_c4_angle_degrees": 285, "relative_energy_kcal_per_mol": 8.7}
{"c1_o2_c3_c4_angle_degrees": 300, "relative_energy_kcal_per_mol": 8.2}
{"c1_o2_c3_c4_angle_degrees": 315, "relative_energy_kcal_per_mol": 7.0}
{"c1_o2_c3_c4_angle_degrees": 330, "relative_energy_kcal_per_mol": 5.5}
{"c1_o2_c3_c4_angle_degrees": 345, "relative_energy_kcal_per_mol": 4.4}